Enthalpies of isomers, calculated (gas phase, 298.15 K)

C18H30O2S (±4 kJ/mol):

isomer: relative enthalpy (kJ/mol)
- C=C[C@]12CCCCC[C@H]1[C@]1(O)SC[C@@H](CO)CC[C@@H]1CC2: 56.6
- C1CC[C@H]2[C@H](C1)CC[C@@H]2OC[C@H]1OCS[C@@H]2CCCC[C@@H]12: 0.0

C7H7BrO3 (±2 kJ/mol):

- C=C/C=C(/C(=O)Br)C(=O)OC: 18.9
- C=C/C=C(\OC(C)=O)C(=O)Br: 0.0

C12H14NP (±1 kJ/mol):

- CP(C)[C@H]1C[C@H]1c1ccc(C#N)cc1: 1.3
- CP(C)[C@H]1C[C@@H]1c1ccc(C#N)cc1: 0.0

C15H26N2S (±1.2 kJ/mol):

- C(=C\C1CCCC1)/NN[C@]12CCCS[C@@H]1CCC2: 9.5
- C(=C/C1CCCC1)/NN[C@]12CCCS[C@H]1CCC2: 4.4
- C(=C\C1CCCC1)/NN[C@]12CCCS[C@H]1CCC2: 3.4
- C(=C/C1CCCC1)/NN[C@]12CCCS[C@@H]1CCC2: 0.0

C15H15F2N3O (±4 kJ/mol):

- C=Cc1cc(Cc2cnnc(OCC)n2)ccc1C(F)F: 140.6
- NCc1cnccc1Cc1ccnc2c1C[C@H](C(F)F)O2: 0.0

C14H20N2O (±1.1 kJ/mol):

- c1ccc(N[C@H]2C[C@H]3CCCC[C@H]3CO2)nc1: 32.1
- c1ccc(N[C@H]2C[C@@H]3CCCC[C@@H]3CO2)nc1: 26.9
- c1ccc(N[C@H]2C[C@@H]3CCCC[C@H]3CO2)nc1: 0.6
- c1ccc(N[C@H]2C[C@H]3CCCC[C@@H]3CO2)nc1: 0.0

C10H16O2 (±2 kJ/mol):

- CC(=O)OCC=C=CC(C)(C)C: 95.2
- O=C1[C@H](CO)CC[C@H]1C1CCC1: 67.3
- CC(=O)[C@H](C=O)/C=C/C(C)(C)C: 59.9
- CC(C)[C@H]1C[C@@H](C2CC2)C(=O)O1: 20.3
- C=C(C)[C@H]1CC[C@H](C(=O)OC)C1: 10.7
- C=C[C@H]1CCC[C@@H](C(=O)OC)C1: 0.0

C6H9FO2 (±1.7 kJ/mol):

- C#CC(CF)(OC)OC: 293.2
- CC#CCOCOCF: 245.9
- C=C(OC)[C@]1(F)CCO1: 185.7
- O=C[C@H](CCF)[C@H]1CO1: 171.5
- C#CCC[C@H](O)[C@@H](O)F: 159.4
- O=C=C(CCO)CCF: 128.2
- O=C[C@H](/C=C/CF)CO: 125.7
- O=CC[C@H](C=O)CCF: 76.0
- O=C(CC1CC1)OCF: 73.9
- C=CCCC(=O)[C@H](O)F: 72.7
- CC(=O)CC[C@H](F)C=O: 45.5
- CCCC(=O)/C=C(\O)F: 0.0